Tautomeric equilibria (calculated, isolated molecules, 298.15 K, from a machine-learned potential, ±2 kJ/mol)

tautomer A	tautomer B	ΔH (A to B) (kJ/mol)	ΔG (A to B) (kJ/mol)
COC1CC(C(C)(C)C)C(=O)O1	COC1CC(C(C)(C)C)=C(O)O1	105.6	102.9
COC1CC(C(C)(C)C)OC1=O	COC1=C(O)OC(C(C)(C)C)C1	110.1	108.3
COC1CC(C(C)=O)OC1=O	COC1CC(=C(C)O)OC1=O	36.4	36.5
COC1CC(C(C)=O)OC1=O	C=C(O)C1CC(OC)C(=O)O1	42.5	46.4
COC1CC(C(C)=O)OC1=O	C=C(O)C1CC(OC)=C(O)O1	155.5	154.5
COC1CC(C(C)=O)OC1=O	COC1=C(O)OC(=C(C)O)C1	143.2	140.2